# Electron affinities of radicals, computed (isolated molecules, 298.15 K, ±0.02 eV)

radical,anion,electron affinity (eV)
[CH2]C(=O)C=COC(C=C)c1ccc([N+](=O)[O-])cc1,C=CC(OC=CC([CH2-])=O)c1ccc([N+](=O)[O-])cc1,2.169
C=C[C](OC=CCC#N)S(C)=O,C=C[C-](OC=CCC#N)S(C)=O,2.057
C=CC(OC=C[CH]C#N)S(C)=O,C=CC(OC=C[CH-]C#N)S(C)=O,1.940
[CH2]S(=O)C(C=C)OC=CCC#N,C=CC(OC=CCC#N)S([CH2-])=O,2.166
C=CC(OC=CCCO)B([O])O,C=CC(OC=CCCO)B([O-])O,3.307
C=CC(OC=CCC[O])C(C)(C)C,C=CC(OC=CCC[O-])C(C)(C)C,2.006
C=C[C](OC=CN)C(=O)O,C=C[C-](OC=CN)C(=O)O,1.869
C=CC(OC=CN)C([O])=O,C=CC(OC=CN)C(=O)[O-],3.908